## Calculated reaction enthalpies from bond strengths (isolated molecules, 298.15 K, bond dissociation enthalpies in kcal/mol, from a machine-learned potential, ±0.5 kcal/mol)

O=C(C=CO)CB(O)O + OO → OC=CO + O=C(O)CB(O)O: ΔH -60.2 kcal/mol
  broken: C-C in O=C(C=CO)CB(O)O 109.0, O-O in OO 50.1
  formed: C-O in OC=CO 108.5, C-O in O=C(O)CB(O)O 110.8

O=C(C=CO)CC1CO1 + O → OCC1CO1 + O=CC=CO: ΔH 17.6 kcal/mol
  broken: C-C in O=C(C=CO)CC1CO1 85.3, O-H in O 118.6
  formed: C-O in OCC1CO1 93.0, C-H in O=CC=CO 93.3

CC(C)(C)C=CC(=O)O + ClCl → CCl + CC(C)(Cl)C=CC(=O)O: ΔH -21.6 kcal/mol
  broken: C-C in CC(C)(C)C=CC(=O)O 70.3, Cl-Cl in ClCl 57.8
  formed: C-Cl in CCl 83.6, C-Cl in CC(C)(Cl)C=CC(=O)O 66.1

C=CC(=O)OCBr + N → C=CN + O=COCBr: ΔH 12.7 kcal/mol
  broken: C-C in C=CC(=O)OCBr 105.5, N-H in N 107.2
  formed: C-N in C=CN 102.1, C-H in O=COCBr 97.9

C=CC(=O)OCC + OO → CCOO + C=CC(=O)O: ΔH -2.9 kcal/mol
  broken: O-C in C=CC(=O)OCC 99.9, O-O in OO 50.1
  formed: O-O in CCOO 44.1, C-O in C=CC(=O)O 108.8